Geometry, calculated (gas phase, Å, at the energy minimum)

c1nnc2c(n1)CCCCCC2, C9H13N3

Rotational constants (GHz): 1.552, 0.861, 0.651

25
c1nnc2c(n1)CCCCCC2
H -2.02 1.31 -0.52
N 2.43 0.68 0.64
H -3.11 0.18 0.26
H 0.63 -2.47 -1.38
N 0.30 2.24 1.40
C 1.06 -1.29 0.35
H 0.23 -1.74 0.90
C 1.22 0.14 0.74
C -2.07 0.34 -0.02
H -1.26 -0.55 1.78
H 1.75 -1.16 -1.67
C -1.66 -0.76 -1.00
C 2.50 1.99 0.91
H -2.44 -0.80 -1.76
C -0.31 -0.56 -1.70
C 0.83 -1.42 -1.16
C -1.27 0.43 1.29
H -1.69 -1.73 -0.50
H -0.03 0.49 -1.65
C 0.13 0.94 1.14
N 1.51 2.78 1.28
H -0.41 -0.79 -2.76
H 1.98 -1.82 0.63
H -1.78 1.12 1.96
H 3.48 2.46 0.84

c1nnc2c(n1)CCCCN2, C7H10N4

Rotational constants (GHz): 2.287, 0.959, 0.715

21
c1nnc2c(n1)CCCCN2
C 1.26 -3.00 0.32
H 2.14 1.25 0.76
H 1.33 -4.07 0.23
H 0.86 1.38 -1.47
H -1.21 2.25 0.59
C 0.58 1.77 -0.48
H -1.40 0.17 -1.64
N 2.39 -2.35 0.54
H -2.12 -1.32 0.32
N 2.34 -1.02 0.61
C -0.94 1.87 -0.40
H 1.00 2.77 -0.39
H -1.51 -0.06 1.39
C -0.04 -1.14 0.35
C -1.66 0.56 -0.65
N 0.03 -2.46 0.24
N 1.18 0.97 0.59
C 1.16 -0.41 0.49
H -2.74 0.75 -0.67
C -1.39 -0.51 0.41
H -1.26 2.61 -1.13

c1nnc2c(n1)CCCNCC2, C8H12N4

Rotational constants (GHz): 1.596, 0.870, 0.659

24
c1nnc2c(n1)CCCNCC2
H 1.01 -1.42 -1.00
N -0.50 -1.23 3.13
H 2.58 0.39 0.87
H 0.83 0.62 -2.22
H -2.54 -0.47 -0.94
H 2.81 0.18 -0.87
C -1.10 1.06 -1.36
H 0.51 2.32 -1.98
H 2.05 -1.88 0.35
H -1.51 1.79 -0.66
C -1.46 -0.35 -0.88
H -2.44 -0.69 3.48
C 0.39 1.34 -1.52
N -2.04 -0.51 1.46
C 1.35 -1.13 -0.00
C -1.09 -0.64 0.55
H -1.58 1.22 -2.33
C -1.68 -0.80 2.71
N 0.46 -1.36 2.21
H 1.57 2.19 -0.08
C 0.20 -1.06 0.95
C 2.06 0.22 -0.07
H -1.00 -1.09 -1.54
N 1.11 1.31 -0.25

c1nnc2c(n1)CCO2, C5H5N3O

Rotational constants (GHz): 3.858, 1.687, 1.195

14
c1nnc2c(n1)CCO2
H 0.70 1.96 -0.67
N -1.70 0.48 0.21
C -2.17 -0.32 1.20
H 1.75 -0.65 -1.78
C 0.30 -0.69 0.66
C 1.71 0.03 -0.94
N -0.19 -1.43 1.62
N -1.50 -1.22 1.89
H 0.06 1.02 -2.01
O 1.58 -0.77 0.27
C -0.44 0.27 -0.05
H 2.65 0.57 -0.86
H -3.21 -0.21 1.47
C 0.48 0.95 -1.01

c1nnc2c(n1)NC[C@@H](CS[C@@]13CCCC[C@@H]1NCS3)C2, C14H21N5S2

Rotational constants (GHz): 0.587, 0.135, 0.129

42
c1nnc2c(n1)NC[C@@H](CS[C@@]13CCCC[C@@H]1NCS3)C2
N 1.45 -1.86 4.48
C 2.00 -1.25 2.19
H 1.80 -1.60 -0.47
C 0.72 -0.30 5.97
H -3.19 1.90 -0.66
N -0.14 -1.00 -3.87
N 1.04 -1.56 5.73
H 0.33 -0.41 1.15
N 0.74 0.73 5.12
C -0.69 0.20 -3.25
C -1.22 1.09 -0.88
S -0.79 -1.62 -1.33
C -2.17 0.33 -3.56
H 0.40 -0.09 6.98
N 1.15 1.38 2.94
C 1.70 1.16 1.62
H 0.87 -0.94 -3.80
H -3.16 0.18 -1.02
C -0.40 0.10 -1.72
H 3.07 -0.41 -0.21
H 0.96 2.32 3.26
C -0.58 -2.15 -3.11
H -0.16 1.07 -3.64
H -2.27 0.52 -4.63
C 1.42 -0.27 1.17
H 1.72 -2.27 1.96
H 1.25 1.87 0.93
C 1.52 -0.91 3.58
H -2.67 -0.62 -3.35
S 1.41 0.48 -1.56
H 3.09 -1.19 2.17
H 0.14 -2.95 -3.17
C -2.69 1.13 -1.26
C -2.85 1.42 -2.74
H -0.78 2.08 -1.05
H -1.09 0.88 0.18
H -2.40 2.40 -2.97
H -3.90 1.49 -3.01
C 1.14 0.42 3.89
H 2.79 1.33 1.61
H -1.55 -2.50 -3.45
C 1.99 -0.56 -0.21

c1nnc2c(n1)NC[C@@H](CS[C@]13CCCC[C@@H]1NCS3)C2, C14H21N5S2

Rotational constants (GHz): 0.600, 0.124, 0.116

42
c1nnc2c(n1)NC[C@@H](CS[C@]13CCCC[C@@H]1NCS3)C2
H -3.51 0.03 0.69
H -1.06 -0.66 1.02
H -0.95 -0.48 -2.04
N -3.84 -0.24 -4.64
H -2.12 -1.32 -1.04
H 2.57 -1.30 -1.11
C 2.57 1.28 2.59
C -1.90 -0.37 -1.52
H -0.96 1.05 1.50
H 2.04 2.01 1.99
C -3.21 0.94 0.15
N -5.04 1.03 -3.01
C 3.11 -0.95 0.80
N 3.02 -1.82 -0.36
H 3.46 0.97 -0.12
H 4.92 0.08 0.30
C 3.91 0.32 0.64
C -1.83 0.72 -0.45
H 3.58 -1.54 1.60
H 2.21 -0.72 3.36
C -2.98 -0.05 -2.52
H -1.51 1.66 -0.91
H 4.48 1.99 1.88
H 2.75 -3.71 0.49
C 3.96 1.04 1.99
H 4.55 0.43 2.68
N -4.17 1.26 -0.89
H -5.62 0.70 -4.97
H -5.01 1.76 -0.67
C 1.67 -0.68 1.30
N -2.87 -0.51 -3.75
H 1.64 -3.32 -0.84
H 0.75 0.20 3.06
C -0.85 0.35 0.66
C -4.09 0.75 -2.14
C 1.74 -0.01 2.67
S 0.85 0.40 0.06
C -4.85 0.50 -4.23
S 0.95 -2.34 1.31
H 2.68 1.69 3.60
H -3.19 1.76 0.86
C 2.17 -2.92 0.02